Conformers, computed (gas phase, atoms numbered as in the SMILES, hydrogens last, from a machine-learned potential, ±0.1 kcal/mol)

C=C/C=C/N[C@@H](C=C)OC(C)=O:

| conformer | shape | relative energy (kcal/mol) |
| --- | --- | --- |
| 1 | C1-C2-C3-C4 -180°; C3-C4-N5-C6 -13°; C4-N5-C6-C7 171°; N5-C6-C7-C8 121°; N5-C6-O9-C10 127° | 0.00 |
| 2 | C1-C2-C3-C4 -179°; C3-C4-N5-C6 151°; C4-N5-C6-C7 170°; N5-C6-C7-C8 124°; N5-C6-O9-C10 97° | 0.04 |
| 3 | C1-C2-C3-C4 -180°; C3-C4-N5-C6 7°; C4-N5-C6-C7 -65°; N5-C6-C7-C8 144°; N5-C6-O9-C10 67° | 0.55 |
| 4 | C1-C2-C3-C4 -180°; C3-C4-N5-C6 149°; C4-N5-C6-C7 170°; N5-C6-C7-C8 -131°; N5-C6-O9-C10 -58° | 0.75 |
| 5 | C1-C2-C3-C4 180°; C3-C4-N5-C6 146°; C4-N5-C6-C7 170°; N5-C6-C7-C8 144°; N5-C6-O9-C10 -54°; hydrogen bond N5-H···O12 2.24 Å | 1.45 |

C=C/C=C\N[C@@H](C=C)OC(C)=O:

| conformer | shape | relative energy (kcal/mol) |
| --- | --- | --- |
| 1 | C1-C2-C3-C4 -177°; C3-C4-N5-C6 -149°; C4-N5-C6-C7 -59°; N5-C6-C7-C8 129°; N5-C6-O9-C10 67° | 0.00 |
| 2 | C1-C2-C3-C4 -179°; C3-C4-N5-C6 -152°; C4-N5-C6-C7 -64°; N5-C6-C7-C8 -23°; N5-C6-O9-C10 69° | 0.37 |
| 3 | C1-C2-C3-C4 179°; C3-C4-N5-C6 155°; C4-N5-C6-C7 168°; N5-C6-C7-C8 123°; N5-C6-O9-C10 96° | 0.99 |
| 4 | C1-C2-C3-C4 176°; C3-C4-N5-C6 145°; C4-N5-C6-C7 169°; N5-C6-C7-C8 -23°; N5-C6-O9-C10 -58°; hydrogen bond N5-H···O12 2.26 Å | 1.45 |
| 5 | C1-C2-C3-C4 178°; C3-C4-N5-C6 155°; C4-N5-C6-C7 167°; N5-C6-C7-C8 -16°; N5-C6-O9-C10 152° | 1.53 |

C=C/C=C/N[C@@H](C=C)[Si](C)(C)C:

| conformer | shape | relative energy (kcal/mol) |
| --- | --- | --- |
| 1 | C1-C2-C3-C4 179°; C3-C4-N5-C6 9°; C4-N5-C6-C7 71°; N5-C6-C7-C8 13°; N5-C6-Si9-C10 67° | 0.00 |
| 2 | C1-C2-C3-C4 -180°; C3-C4-N5-C6 -156°; C4-N5-C6-C7 68°; N5-C6-C7-C8 11°; N5-C6-Si9-C10 66° | 0.60 |
| 3 | C1-C2-C3-C4 180°; C3-C4-N5-C6 12°; C4-N5-C6-C7 65°; N5-C6-C7-C8 -139°; N5-C6-Si9-C10 62° | 0.79 |
| 4 | C1-C2-C3-C4 180°; C3-C4-N5-C6 -11°; C4-N5-C6-C7 146°; N5-C6-C7-C8 6°; N5-C6-Si9-C10 -178° | 1.52 |